One bond to hydrogen stretched or pressed: calculated positions (Å) and forces (eV/Å, ±0.009); atoms in the order of the SMILES, hydrogens last

| molecule | bond | relaxed length (Å) | length (Å) | force on H, away from its neighbour (eV/Å) | energy above the relaxed shape (eV) |
| --- | --- | --- | --- | --- | --- |
| Fc1ccc(/C=C\C=C\S)cc1 | C9–H18 | 1.084 | 1.299 | -4.118 | 0.544 |
| C/C=C/[C@H]1C[C@H]1Oc1ccccc1 | C13–H27 | 1.081 | 0.951 | 6.684 | 0.381 |
| C[C@H](CO)C[S@](C)=O | C3–H13 | 1.092 | 1.419 | -4.361 | 0.976 |

## Fc1ccc(/C=C\C=C\S)cc1

Positions:
F1 0.113 1.405 4.222
C2 -0.169 0.797 3.059
C3 -0.451 -0.557 3.062
C4 -0.743 -1.175 1.854
C5 -0.739 -0.461 0.650
C6 -1.056 -1.160 -0.603
C7 -0.476 -0.977 -1.805
C8 0.649 -0.114 -2.102
C9 1.101 0.058 -3.355
S10 2.463 1.025 -3.860
C11 -0.473 0.912 0.697
C12 -0.184 1.548 1.898
H13 -0.443 -1.105 3.992
H14 -0.969 -2.232 1.840
H15 -1.828 -1.918 -0.533
H16 -0.854 -1.560 -2.637
H17 1.155 0.379 -1.280
H18 0.512 -0.528 -4.354
H19 2.802 1.465 -2.643
H20 -0.522 1.495 -0.211
H21 0.014 2.608 1.943

Forces:
F1 -0.004 0.000 0.005
C2 0.002 0.014 -0.035
C3 0.002 0.001 0.022
C4 0.003 0.029 -0.035
C5 -0.015 -0.024 0.026
C6 0.005 0.011 0.001
C7 -0.018 -0.016 0.032
C8 -0.159 -0.148 -0.232
C9 -1.637 -1.638 -2.841
S10 -0.084 -0.075 -0.142
C11 0.008 0.006 -0.033
C12 0.007 -0.016 0.042
H13 0.001 0.000 0.005
H14 0.000 -0.017 0.001
H15 -0.004 -0.003 -0.001
H16 0.020 0.018 0.007
H17 0.027 0.014 -0.029
H18 1.864 1.852 3.171
H19 -0.016 -0.014 0.030
H20 -0.004 -0.006 0.005
H21 0.000 0.010 0.002

## C/C=C/[C@H]1C[C@H]1Oc1ccccc1

Positions:
C1 -0.333 -2.841 -2.135
C2 -1.024 -2.316 -0.918
C3 -0.396 -1.778 0.129
C4 -1.087 -1.249 1.318
C5 -0.449 -1.409 2.687
C6 -0.506 -0.067 2.057
O7 0.727 0.446 1.648
C8 0.708 1.335 0.610
C9 -0.433 1.655 -0.120
C10 -0.334 2.574 -1.164
C11 0.879 3.168 -1.481
C12 2.013 2.836 -0.742
C13 1.932 1.926 0.299
H14 0.747 -2.728 -2.047
H15 -0.557 -3.897 -2.290
H16 -0.658 -2.310 -3.030
H17 -2.108 -2.379 -0.901
H18 0.686 -1.703 0.122
H19 -2.168 -1.292 1.283
H20 -1.085 -1.611 3.535
H21 0.524 -1.878 2.707
H22 -1.187 0.678 2.449
H23 -1.378 1.187 0.104
H24 -1.221 2.819 -1.732
H25 0.944 3.877 -2.292
H26 2.965 3.291 -0.976
H27 2.696 1.693 0.816

Forces:
C1 0.020 -0.012 0.006
C2 -0.005 0.006 0.010
C3 0.003 0.006 -0.004
C4 0.011 -0.004 -0.007
C5 -0.008 0.013 0.010
C6 0.010 -0.029 -0.010
O7 0.025 -0.011 0.015
C8 -0.100 0.089 -0.127
C9 0.008 -0.002 -0.004
C10 0.017 -0.007 0.029
C11 0.007 -0.009 0.000
C12 -0.131 -0.020 -0.019
C13 -5.225 1.550 -3.471
H14 -0.010 -0.004 -0.002
H15 0.003 0.006 -0.001
H16 -0.006 0.005 -0.007
H17 -0.006 -0.001 -0.002
H18 0.001 -0.001 0.004
H19 -0.004 -0.001 0.003
H20 0.005 0.004 -0.007
H21 0.000 -0.001 0.000
H22 -0.009 0.012 0.006
H23 -0.008 0.003 -0.003
H24 -0.004 0.001 -0.004
H25 -0.007 0.017 -0.018
H26 0.029 0.013 -0.007
H27 5.388 -1.621 3.609

## C[C@H](CO)C[S@](C)=O

Positions:
C1 -1.878 0.741 1.109
C2 -0.770 0.143 0.246
C3 -0.778 -1.378 0.392
O4 -0.039 -2.056 -0.595
C5 0.546 0.802 0.656
S6 2.101 0.386 -0.169
C7 1.564 0.534 -1.874
O8 2.388 -1.061 0.064
H9 -2.850 0.346 0.815
H10 -1.912 1.826 1.018
H11 -1.721 0.498 2.161
H12 -0.980 0.372 -0.801
H13 -2.119 -1.823 0.265
H14 -0.437 -1.646 1.399
H15 0.903 -1.945 -0.379
H16 0.478 1.890 0.557
H17 0.764 0.587 1.707
H18 0.819 -0.231 -2.079
H19 1.168 1.535 -2.039
H20 2.448 0.379 -2.486

Forces:
C1 -0.049 0.048 -0.021
C2 -0.400 -0.150 -0.124
C3 -3.100 -1.207 -0.596
O4 -0.484 0.141 0.166
C5 0.074 -0.086 0.075
S6 0.000 0.027 -0.005
C7 0.002 -0.003 -0.009
O8 -0.024 -0.034 0.000
H9 0.047 -0.003 -0.001
H10 0.023 0.022 0.008
H11 0.006 -0.015 0.020
H12 0.003 0.004 0.010
H13 4.118 1.369 0.439
H14 -0.273 -0.131 -0.040
H15 0.086 0.010 0.098
H16 -0.029 -0.007 -0.009
H17 0.006 0.015 -0.016
H18 -0.004 0.002 -0.002
H19 -0.002 -0.004 0.005
H20 0.001 0.002 0.001